**Conformers (computed, gas phase, atoms numbered as in the SMILES, hydrogens last, ±0.004 eV)**

CN(C)CNC(=O)c1cccc(O)c1:

| conformer | shape | relative energy (eV) |
| --- | --- | --- |
| 1 | C1-N2-C4-N5 63°; N2-C4-N5-C6 -96°; C4-N5-C6-O7 -3°; N5-C6-C8-C9 19°; C11-C12-O13-H27 179° | 0.000 |
| 2 | C1-N2-C4-N5 70°; N2-C4-N5-C6 -109°; C4-N5-C6-O7 -8°; N5-C6-C8-C9 -25°; C11-C12-O13-H27 -179° | 0.023 |
| 3 | C1-N2-C4-N5 168°; N2-C4-N5-C6 108°; C4-N5-C6-O7 8°; N5-C6-C8-C9 -156°; C11-C12-O13-H27 -1° | 0.057 |
| 4 | C1-N2-C4-N5 168°; N2-C4-N5-C6 108°; C4-N5-C6-O7 7°; N5-C6-C8-C9 -152°; C11-C12-O13-H27 -179° | 0.072 |

CN(C)c1cccc(C(=O)NCC#N)c1:

| conformer | shape | relative energy (eV) |
| --- | --- | --- |
| 1 | C1-N2-C4-C5 16°; C7-C8-C9-O10 -157°; C8-C9-N11-C12 173°; C9-N11-C12-C13 -94° | 0.000 |
| 2 | C1-N2-C4-C5 -165°; C7-C8-C9-O10 -158°; C8-C9-N11-C12 173°; C9-N11-C12-C13 -86° | 0.000 |
| 3 | C1-N2-C4-C5 16°; C7-C8-C9-O10 -157°; C8-C9-N11-C12 175°; C9-N11-C12-C13 176° | 0.006 |
| 4 | C1-N2-C4-C5 164°; C7-C8-C9-O10 25°; C8-C9-N11-C12 175°; C9-N11-C12-C13 173° | 0.033 |
| 5 | C1-N2-C4-C5 18°; C7-C8-C9-O10 26°; C8-C9-N11-C12 173°; C9-N11-C12-C13 -88° | 0.038 |

CN(C)c1cccc(C(=O)NCC2CC2)c1:

| conformer | shape | relative energy (eV) |
| --- | --- | --- |
| 1 | C1-N2-C4-C5 -164°; C7-C8-C9-O10 157°; C8-C9-N11-C12 -174°; C9-N11-C12-C13 90°; N11-C12-C13-C14 -150° | 0.000 |
| 2 | C1-N2-C4-C5 18°; C7-C8-C9-O10 -159°; C8-C9-N11-C12 173°; C9-N11-C12-C13 -80°; N11-C12-C13-C14 -152° | 0.001 |
| 3 | C1-N2-C4-C5 -164°; C7-C8-C9-O10 -160°; C8-C9-N11-C12 179°; C9-N11-C12-C13 -155°; N11-C12-C13-C14 -149° | 0.017 |
| 4 | C1-N2-C4-C5 -18°; C7-C8-C9-O10 29°; C8-C9-N11-C12 174°; C9-N11-C12-C13 -91°; N11-C12-C13-C14 80° | 0.037 |
| 5 | C1-N2-C4-C5 17°; C7-C8-C9-O10 -25°; C8-C9-N11-C12 -174°; C9-N11-C12-C13 -171°; N11-C12-C13-C14 -148° | 0.038 |

CN(C)c1cccc(C(=O)NCC=O)c1:

| conformer | shape | relative energy (eV) |
| --- | --- | --- |
| 1 | C1-N2-C4-C5 -164°; C7-C8-C9-O10 161°; C8-C9-N11-C12 -178°; C9-N11-C12-C13 172°; N11-C12-C13-O14 -2° | 0.000 |
| 2 | C1-N2-C4-C5 -163°; C7-C8-C9-O10 -20°; C8-C9-N11-C12 -178°; C9-N11-C12-C13 174°; N11-C12-C13-O14 -2° | 0.028 |
| 3 | C1-N2-C4-C5 -134°; C7-C8-C9-O10 -18°; C8-C9-N11-C12 -179°; C9-N11-C12-C13 175°; N11-C12-C13-O14 -2° | 0.049 |
| 4 | C1-N2-C4-C5 164°; C7-C8-C9-O10 -157°; C8-C9-N11-C12 177°; C9-N11-C12-C13 -76°; N11-C12-C13-O14 -156° | 0.092 |

CN(C)c1cccc(C(=O)NCCl)c1:

| conformer | shape | relative energy (eV) |
| --- | --- | --- |
| 1 | C1-N2-C4-C5 -18°; C7-C8-C9-O10 154°; C8-C9-N11-C12 171°; C9-N11-C12-Cl13 -92° | 0.000 |
| 2 | C1-N2-C4-C5 -163°; C7-C8-C9-O10 30°; C8-C9-N11-C12 -171°; C9-N11-C12-Cl13 96° | 0.034 |
| 3 | C1-N2-C4-C5 -17°; C7-C8-C9-O10 -31°; C8-C9-N11-C12 171°; C9-N11-C12-Cl13 -94° | 0.035 |
| 4 | C1-N2-C4-C5 -164°; C7-C8-C9-O10 -44°; C8-C9-N11-C12 -11°; C9-N11-C12-Cl13 107° | 0.133 |

CN(C)c1cccc(C(=O)NCF)c1:

| conformer | shape | relative energy (eV) |
| --- | --- | --- |
| 1 | C1-N2-C4-C5 164°; C7-C8-C9-O10 -155°; C8-C9-N11-C12 -172°; C9-N11-C12-F13 94° | 0.000 |
| 2 | C1-N2-C4-C5 -163°; C7-C8-C9-O10 -40°; C8-C9-N11-C12 -14°; C9-N11-C12-F13 101° | 0.100 |
| 3 | C1-N2-C4-C5 18°; C7-C8-C9-O10 -138°; C8-C9-N11-C12 11°; C9-N11-C12-F13 -100° | 0.101 |
| 4 | C1-N2-C4-C5 164°; C7-C8-C9-O10 -133°; C8-C9-N11-C12 36°; C9-N11-C12-F13 74° | 0.135 |